Conformers, calculated (isolated molecules, atoms numbered as in the SMILES, hydrogens last, ±0.004 eV)

CC(=O)N[C@@H]1N[C@@H]2O[C@@H](C(N)=O)[C@@H](N(C)C)C[C@@H]2[C@H]1OCC(C)C

conformer: shape, energy above the lowest (eV)
- 1: C1-C2-N4-C5 170°; C2-N4-C5-N6 -116°; O8-C9-C10-N11 166°; C9-C10-N11-H33 -179°; C9-C13-N14-C15 -64°; N6 on C7 equatorial; C10 on C9 axial; N14 on C13 equatorial; C19 on C18 axial; hydrogen bond N4-H···O8 2.25 Å; hydrogen bond N11-H···N14 1.96 Å, 0.000
- 2: C1-C2-N4-C5 18°; C2-N4-C5-N6 -168°; O8-C9-C10-N11 171°; C9-C10-N11-H33 -177°; C9-C13-N14-C15 -68°; N6 on C7 equatorial; C10 on C9 axial; N14 on C13 equatorial; C19 on C18 axial; hydrogen bond N4-H···O8 2.21 Å; hydrogen bond N11-H···N14 1.97 Å, 0.100
- 3: C1-C2-N4-C5 -177°; C2-N4-C5-N6 -145°; O8-C9-C10-N11 169°; C9-C10-N11-H33 -17°; C9-C13-N14-C15 173°; N6 on C7 equatorial; C10 on C9 axial; N14 on C13 equatorial; C19 on C18 axial; hydrogen bond N11-H···N14 1.96 Å, 0.140
- 4: C1-C2-N4-C5 175°; C2-N4-C5-N6 -136°; O8-C9-C10-N11 -54°; C9-C10-N11-H33 18°; C9-C13-N14-C15 180°; N6 on C7 equatorial; C10 on C9 axial; N14 on C13 equatorial; C19 on C18 axial, 0.310
- 5: C1-C2-N4-C5 -177°; C2-N4-C5-N6 67°; O8-C9-C10-N11 5°; C9-C10-N11-H33 -175°; C9-C13-N14-C15 -82°; N6 on C7 axial; C10 on C9 equatorial; N14 on C13 axial; C19 on C18 equatorial, 0.337

CC(=O)N[C@@H]1N[C@@H]2O[C@@H](C(N)=O)[C@H](N(C)C)C[C@H]2[C@@H]1OCC(C)C

- 1: C1-C2-N4-C5 177°; C2-N4-C5-N6 -142°; O8-C9-C10-N11 -22°; C9-C10-N11-H33 -4°; C9-C13-N14-C15 65°, 0.000
- 2: C1-C2-N4-C5 172°; C2-N4-C5-N6 59°; O8-C9-C10-N11 -28°; C9-C10-N11-H33 -180°; C9-C13-N14-C15 -71°; N6 on C7 equatorial; C10 on C9 axial; N14 on C13 axial; C19 on C18 equatorial; hydrogen bond N6-H···O3 2.17 Å, 0.207
- 3: C1-C2-N4-C5 17°; C2-N4-C5-N6 -163°; O8-C9-C10-N11 -22°; C9-C10-N11-H33 -170°; C9-C13-N14-C15 -61°, 0.242
- 4: C1-C2-N4-C5 -177°; C2-N4-C5-N6 -150°; O8-C9-C10-N11 -160°; C9-C10-N11-H33 14°; C9-C13-N14-C15 163°; N6 on C7 equatorial; C10 on C9 axial; N14 on C13 axial; C19 on C18 equatorial, 0.260
- 5: C1-C2-N4-C5 -174°; C2-N4-C5-N6 -151°; O8-C9-C10-N11 -158°; C9-C10-N11-H33 16°; C9-C13-N14-C15 -60°, 0.317

CC(=O)N[C@@H]1N[C@@H]2O[C@H](C(N)=O)[C@H](N(C)C)C[C@@H]2[C@H]1OCC(C)C

- 1: C1-C2-N4-C5 -172°; C2-N4-C5-N6 -140°; O8-C9-C10-N11 -172°; C9-C10-N11-H33 15°; C9-C13-N14-C15 70°; hydrogen bond N4-H···O12 1.99 Å; hydrogen bond N11-H···N14 1.96 Å, 0.000
- 2: C1-C2-N4-C5 -172°; C2-N4-C5-N6 -138°; O8-C9-C10-N11 -174°; C9-C10-N11-H33 18°; C9-C13-N14-C15 -167°; hydrogen bond N4-H···O12 1.99 Å; hydrogen bond N11-H···N14 1.96 Å, 0.000
- 3: C1-C2-N4-C5 170°; C2-N4-C5-N6 -164°; O8-C9-C10-N11 -174°; C9-C10-N11-H33 17°; C9-C13-N14-C15 69°; hydrogen bond N4-H···O12 2.00 Å; hydrogen bond N11-H···N14 1.93 Å, 0.132
- 4: C1-C2-N4-C5 173°; C2-N4-C5-N6 -170°; O8-C9-C10-N11 -8°; C9-C10-N11-H33 173°; C9-C13-N14-C15 162°, 0.221
- 5: C1-C2-N4-C5 -176°; C2-N4-C5-N6 -144°; O8-C9-C10-N11 -29°; C9-C10-N11-H33 169°; C9-C13-N14-C15 148°, 0.386

CC(=O)N[C@@H]1N[C@@H]2SC[C@H]2S1

- 1: C1-C2-N4-C5 170°; C2-N4-C5-N6 60°; hydrogen bond N6-H···O3 2.15 Å, 0.000
- 2: C1-C2-N4-C5 -172°; C2-N4-C5-N6 -113°, 0.056
- 3: C1-C2-N4-C5 175°; C2-N4-C5-N6 -72°, 0.059
- 4: C1-C2-N4-C5 -4°; C2-N4-C5-N6 -84°, 0.098
- 5: C1-C2-N4-C5 10°; C2-N4-C5-N6 -168°, 0.163